## Geometry and vibrations of C=CN1C[C@H]1c1cccs1, C8H9NS (calculated, isolated molecules, Å, at the energy minimum)

19
C8H9NS
C -2.2633 1.9796 0.9008
C -0.9589 2.2561 0.8860
N 0.0583 1.3602 0.5118
C 0.7769 1.6275 -0.7280
C -0.1763 0.4799 -0.6152
C 0.3011 -0.9103 -0.4734
C 0.9849 -1.4623 0.5735
C 1.3143 -2.8286 0.3530
C 0.8726 -3.2857 -0.8546
S 0.0577 -2.0591 -1.7307
H -2.9656 2.7091 1.2716
H -2.6451 1.0237 0.5714
H -0.5810 3.2085 1.2361
H 1.8382 1.4267 -0.7010
H 0.4547 2.4793 -1.3143
H -1.1186 0.6101 -1.1359
H 1.2246 -0.9006 1.4627
H 1.8490 -3.4428 1.0607
H 0.9764 -4.2714 -1.2746

Vibrational wavenumbers, cm⁻¹: 32, 80, 140, 159, 203, 307, 326, 408, 515, 529, 585, 598, 707, 713, 736, 763, 802, 856, 867, 878, 919, 920, 951, 994, 1048, 1052, 1080, 1096, 1111, 1141, 1156, 1199, 1263, 1300, 1337, 1388, 1423, 1449, 1490, 1508, 1583, 1678, 3115, 3137, 3160, 3177, 3216, 3220, 3231, 3256, 3259
Zero-point energy: 4.095 eV
Entropy at 298.15 K (vibrations below 60 cm^-1 counted as 60): 399.4 J/(mol K)
Rotational constants (GHz): 2.756, 0.649, 0.626